**Geometry of OC[C@]1(C(F)F)CS[C@@H](Sc2ccccc2)C1, C12H14F2OS2, computed (gas phase, Å, at the energy minimum)**

Rotational constants (GHz): 0.594, 0.271, 0.234

31
OC[C@]1(C(F)F)CS[C@@H](Sc2ccccc2)C1
H 1.3292 2.7967 -0.6954
S 2.0401 0.9084 0.6180
C -1.0875 -0.3816 3.6716
C 0.0707 -0.7256 2.9831
H 1.5818 2.0992 -3.0437
H -1.2659 -2.8678 0.7213
C -2.3789 -1.8306 2.2443
C -1.2252 -2.1718 1.5476
H -1.0326 0.3118 4.4986
H -0.5052 -0.5001 -0.3872
H -0.0234 2.0963 0.2091
F -0.7698 2.7110 -2.5701
H 0.3094 -1.1877 -1.8041
H 1.9032 0.2453 -4.3782
C -2.3113 -0.9308 3.3026
C 0.4909 0.9784 -1.5750
H 1.0253 -0.3073 3.2653
C 0.3839 -0.4410 -1.0149
F -1.8349 1.3227 -1.2655
S 1.4643 -2.0658 1.0201
H 2.5432 0.8750 -2.1967
O 1.2656 0.1421 -3.6707
C 1.6179 -0.6908 -0.1580
H 2.4611 -1.0079 -0.7716
H -1.1140 0.8097 -3.0482
H -3.2087 -0.6621 3.8415
C -0.8338 1.4052 -2.1821
C 0.0026 -1.6154 1.9101
H -3.3271 -2.2629 1.9577
C 0.8597 1.8659 -0.3824
C 1.5695 1.0816 -2.6475